Reaction enthalpies from bond strengths, computed (gas phase, 298.15 K, bond dissociation enthalpies in kJ/mol, machine-learned potential, ±2 kJ/mol)

C=CC(S)OCC=CC + ClCl → C=CC(S)OCC=CCCl + Cl: ΔH -114.7 kJ/mol
  broken: C-H in C=CC(S)OCC=CC 365.0, Cl-Cl in ClCl 242.0
  formed: C-Cl in C=CC(S)OCC=CCCl 290.6, H-Cl in Cl 431.1

C=CCOC(C=C)C=C + ClCl → Cl + C=CC(Cl)OC(C=C)C=C: ΔH -141.1 kJ/mol
  broken: H-C in C=CCOC(C=C)C=C 338.3, Cl-Cl in ClCl 242.0
  formed: H-Cl in Cl 431.1, C-Cl in C=CC(Cl)OC(C=C)C=C 290.3